Bond strengths (computed, gas phase, 298.15 K, machine-learned potential, ±0.6 kcal/mol):

CC(=O)Nc1ccnc(C(C)=O)n1

bond: radicals formed, bond dissociation enthalpy (kcal/mol)
C-C: [CH3] + CC(=O)c1nccc(N[C]=O)n1, 89.8
C-N: C[C]=O + CC(=O)c1nccc([NH])n1, 92.6
C-N: CC([NH])=O + CC(=O)c1n[c]ccn1, 112.5
C-C: CC(=O)Nc1ccn[c]n1 + C[C]=O, 91.8
C-C: CC(=O)Nc1ccnc([C]=O)n1 + [CH3], 87.0
C-H: [CH2]C(=O)Nc1ccnc(C(C)=O)n1 + [H], 98.0
N-H: CC(=O)[N]c1ccnc(C(C)=O)n1 + [H], 110.0
C-H: CC(=O)Nc1[c]cnc(C(C)=O)n1 + [H], 115.3
C-H: CC(=O)Nc1c[c]nc(C(C)=O)n1 + [H], 108.0
C-H: [CH2]C(=O)c1nccc(NC(C)=O)n1 + [H], 95.3

CC(=O)Nc1ccnc(C(C)C)n1

C-C: [CH3] + CC(C)c1nccc(N[C]=O)n1, 89.1
C-N: C[C]=O + CC(C)c1nccc([NH])n1, 90.9
C-N: CC([NH])=O + CC(C)c1n[c]ccn1, 111.2
C-C: CC(=O)Nc1ccn[c]n1 + C[CH]C, 100.6
C-C: C[CH]c1nccc(NC(C)=O)n1 + [CH3], 78.2
C-H: [CH2]C(=O)Nc1ccnc(C(C)C)n1 + [H], 97.9
N-H: CC(=O)[N]c1ccnc(C(C)C)n1 + [H], 108.5
C-H: CC(=O)Nc1[c]cnc(C(C)C)n1 + [H], 115.4
C-H: CC(=O)Nc1c[c]nc(C(C)C)n1 + [H], 107.0
C-H: C[C](C)c1nccc(NC(C)=O)n1 + [H], 86.3
C-H: [CH2]C(C)c1nccc(NC(C)=O)n1 + [H], 102.4